## Conformers (computed, gas phase, atoms numbered as in the SMILES, hydrogens last, machine-learned potential, ±0.4 kJ/mol)

### C#CCCC(=O)OC(=O)CCC#N

{"conformer": "1", "shape": "C2-C3-C4-C5 -58°; C3-C4-C5-O6 -72°; C4-C5-O7-C8 -158°; C5-O7-C8-O9 -153°; O7-C8-C10-C11 146°", "relative_energy_kj_per_mol": 0.00}
{"conformer": "2", "shape": "C2-C3-C4-C5 -54°; C3-C4-C5-O6 132°; C4-C5-O7-C8 163°; C5-O7-C8-O9 148°; O7-C8-C10-C11 -159°", "relative_energy_kj_per_mol": 2.00}
{"conformer": "3", "shape": "C2-C3-C4-C5 -55°; C3-C4-C5-O6 130°; C4-C5-O7-C8 170°; C5-O7-C8-O9 126°; O7-C8-C10-C11 130°", "relative_energy_kj_per_mol": 2.43}
{"conformer": "4", "shape": "C2-C3-C4-C5 -63°; C3-C4-C5-O6 -37°; C4-C5-O7-C8 -173°; C5-O7-C8-O9 -122°; O7-C8-C10-C11 -134°", "relative_energy_kj_per_mol": 3.45}
{"conformer": "5", "shape": "C2-C3-C4-C5 179°; C3-C4-C5-O6 0°; C4-C5-O7-C8 -179°; C5-O7-C8-O9 1°; O7-C8-C10-C11 180°", "relative_energy_kj_per_mol": 6.77}

### C=C[C@@H](CO)[P@@](C)CC(C)(C)[C@@H]1CC[C@H]1C

{"conformer": "1", "shape": "C1-C2-C3-C4 132°; C2-C3-C4-O5 -173°; C3-C4-O5-H23 -50°; C2-C3-P6-C7 -40°; C3-P6-C8-C9 164°", "relative_energy_kj_per_mol": 0.00}
{"conformer": "2", "shape": "C1-C2-C3-C4 132°; C2-C3-C4-O5 -173°; C3-C4-O5-H23 -53°; C2-C3-P6-C7 -39°; C3-P6-C8-C9 96°", "relative_energy_kj_per_mol": 1.51}
{"conformer": "3", "shape": "C1-C2-C3-C4 135°; C2-C3-C4-O5 -54°; C3-C4-O5-H23 -54°; C2-C3-P6-C7 -43°; C3-P6-C8-C9 97°", "relative_energy_kj_per_mol": 3.18}
{"conformer": "4", "shape": "C1-C2-C3-C4 108°; C2-C3-C4-O5 -64°; C3-C4-O5-H23 50°; C2-C3-P6-C7 178°; C3-P6-C8-C9 160°", "relative_energy_kj_per_mol": 4.67}
{"conformer": "5", "shape": "C1-C2-C3-C4 135°; C2-C3-C4-O5 71°; C3-C4-O5-H23 78°; C2-C3-P6-C7 -31°; C3-P6-C8-C9 164°", "relative_energy_kj_per_mol": 4.77}